## Calculated enthalpies of isomers of C12H19N5O2 (isolated molecules, 298.15 K, ±0.8 kcal/mol)

isomer: relative enthalpy (kcal/mol)
C#C[C@H]1COCC[C@H](Cc2nnno2)[C@H](C)[C@@H]1NN: 106.0
CO[C@H]1[C@H](NC(C)=O)NCC[C@@H]1/C=C\n1cnnc1: 11.5
C[C@H](C[C@@H](N)CN)/C(=N\O)c1ccc(C(N)=O)nc1: 3.0
C[C@H]([C@H]1CC[C@H]2COC[C@H]2[C@@H]1C(N)=O)n1cnnn1: 0.0